Calculated vibrations (isolated molecules, harmonic)

COC(=O)CO[C@@H]1C[C@@H]([C@H](O)[C@H]2CNCN2)SCC[C@@H]1[N+](=O)[O-], C13H23N3O6S

Vibrational wavenumbers, cm⁻¹: 22, 28, 32, 41, 71, 76, 81, 89, 101, 107, 121, 140, 168, 173, 186, 212, 222, 237, 251, 266, 288, 304, 316, 344, 373, 381, 393, 444, 463, 480, 521, 565, 579, 593, 616, 626, 666, 696, 701, 703, 730, 733, 779, 796, 819, 854, 867, 883, 884, 904, 945, 957, 972, 984, 1000, 1004, 1032, 1046, 1053, 1054, 1071, 1086, 1101, 1111, 1117, 1122, 1154, 1161, 1166, 1188, 1198, 1220, 1226, 1231, 1243, 1253, 1293, 1298, 1301, 1312, 1318, 1322, 1329, 1332, 1351, 1359, 1359, 1376, 1378, 1380, 1383, 1395, 1399, 1420, 1428, 1438, 1454, 1467, 1471, 1476, 1480, 1485, 1492, 1498, 1503, 1504, 1524, 1606, 1800, 2971, 3036, 3039, 3055, 3057, 3062, 3065, 3068, 3069, 3070, 3074, 3092, 3101, 3116, 3121, 3127, 3135, 3135, 3155, 3187, 3495, 3559, 3698
Zero-point energy: 1011 kJ/mol
Entropy at 298.15 K (vibrations below 60 cm^-1 counted as 60): 670.3 J/(mol K)
Rotational constants (GHz): 0.470, 0.125, 0.111

COC(=O)CO[C@@H]1C[C@@H](OC(F)(F)F)CCN1, C9H14F3NO4

Vibrational wavenumbers, cm⁻¹: 22, 26, 41, 51, 66, 94, 121, 145, 158, 181, 214, 250, 270, 294, 312, 349, 388, 444, 458, 473, 479, 522, 538, 584, 630, 634, 680, 704, 733, 826, 833, 869, 886, 907, 929, 945, 973, 1026, 1031, 1053, 1079, 1101, 1127, 1148, 1170, 1178, 1185, 1186, 1219, 1220, 1248, 1259, 1270, 1296, 1306, 1326, 1338, 1347, 1366, 1392, 1404, 1419, 1433, 1438, 1477, 1481, 1482, 1498, 1502, 1509, 1519, 1525, 1803, 2996, 3005, 3054, 3056, 3068, 3068, 3084, 3098, 3109, 3113, 3124, 3152, 3185, 3546
Zero-point energy: 646 kJ/mol
Entropy at 298.15 K (vibrations below 60 cm^-1 counted as 60): 549.9 J/(mol K)
Rotational constants (GHz): 1.095, 0.189, 0.172

COC(=O)CO[C@@H]1C[C@H](OC(F)(F)F)CCN1, C9H14F3NO4

Vibrational wavenumbers, cm⁻¹: 19, 27, 42, 55, 76, 97, 127, 148, 156, 176, 206, 238, 272, 296, 320, 349, 391, 426, 445, 472, 481, 491, 565, 574, 593, 632, 660, 682, 716, 837, 873, 884, 904, 908, 948, 982, 995, 1026, 1041, 1056, 1092, 1109, 1150, 1156, 1165, 1178, 1186, 1197, 1214, 1221, 1252, 1261, 1278, 1293, 1306, 1314, 1333, 1352, 1354, 1395, 1408, 1418, 1432, 1439, 1478, 1482, 1483, 1498, 1501, 1504, 1508, 1516, 1803, 2899, 2934, 3017, 3054, 3060, 3065, 3068, 3103, 3115, 3116, 3124, 3152, 3185, 3529
Zero-point energy: 645 kJ/mol
Entropy at 298.15 K (vibrations below 60 cm^-1 counted as 60): 549.9 J/(mol K)
Rotational constants (GHz): 0.979, 0.182, 0.170

COC(=O)CO[C@@H]1C[C@@H]2CCCN[C@H]21, C10H17NO3

Vibrational wavenumbers, cm⁻¹: 18, 40, 66, 127, 131, 150, 174, 214, 235, 269, 305, 342, 353, 391, 423, 469, 493, 547, 558, 592, 616, 715, 798, 816, 850, 859, 905, 911, 925, 984, 993, 998, 1018, 1039, 1065, 1077, 1107, 1126, 1138, 1159, 1178, 1186, 1196, 1211, 1221, 1230, 1243, 1254, 1263, 1281, 1290, 1320, 1329, 1342, 1365, 1374, 1381, 1408, 1420, 1435, 1472, 1476, 1481, 1488, 1492, 1497, 1504, 1507, 1509, 1811, 3000, 3012, 3020, 3021, 3028, 3031, 3058, 3065, 3073, 3075, 3080, 3095, 3116, 3147, 3148, 3180, 3484
Zero-point energy: 711 kJ/mol
Entropy at 298.15 K (vibrations below 60 cm^-1 counted as 60): 482.7 J/(mol K)
Rotational constants (GHz): 1.411, 0.351, 0.309

COC(=O)CO[C@@H]1C[C@H]2CCCN[C@@H]21, C10H17NO3

Vibrational wavenumbers, cm⁻¹: 35, 43, 66, 117, 127, 149, 167, 214, 247, 278, 291, 346, 353, 363, 415, 461, 492, 539, 586, 618, 706, 729, 774, 826, 850, 864, 896, 905, 921, 941, 990, 994, 1022, 1032, 1047, 1064, 1079, 1129, 1154, 1160, 1181, 1186, 1191, 1209, 1218, 1224, 1245, 1252, 1273, 1288, 1291, 1313, 1324, 1342, 1369, 1375, 1388, 1397, 1419, 1425, 1467, 1480, 1482, 1486, 1488, 1497, 1498, 1505, 1509, 1815, 3008, 3020, 3022, 3027, 3033, 3039, 3066, 3073, 3073, 3079, 3086, 3094, 3107, 3146, 3148, 3181, 3474
Zero-point energy: 711 kJ/mol
Entropy at 298.15 K (vibrations below 60 cm^-1 counted as 60): 483.6 J/(mol K)
Rotational constants (GHz): 1.756, 0.318, 0.286

COC(=O)CO[C@@H]1C[C@H]2CCCN[C@H]21, C10H17NO3

Vibrational wavenumbers, cm⁻¹: 11, 39, 58, 118, 144, 153, 165, 191, 228, 266, 324, 346, 363, 388, 408, 444, 486, 542, 583, 639, 678, 714, 766, 804, 815, 877, 894, 905, 925, 953, 990, 1012, 1018, 1025, 1040, 1064, 1085, 1107, 1146, 1164, 1176, 1183, 1186, 1205, 1220, 1231, 1242, 1248, 1258, 1272, 1298, 1314, 1322, 1348, 1368, 1381, 1392, 1396, 1418, 1433, 1473, 1480, 1483, 1492, 1497, 1497, 1504, 1509, 1509, 1811, 3016, 3025, 3028, 3038, 3058, 3065, 3066, 3074, 3076, 3078, 3086, 3093, 3112, 3137, 3146, 3180, 3518
Zero-point energy: 711 kJ/mol
Entropy at 298.15 K (vibrations below 60 cm^-1 counted as 60): 483.6 J/(mol K)
Rotational constants (GHz): 1.202, 0.420, 0.362